A relaxed molecule, calculated positions (Å). Atoms in no particular order

atom x y z
H1 0.840 2.244 1.552
C2 0.867 -0.988 -1.294
H3 1.259 1.820 -0.108
H4 -1.710 1.751 -0.986
C5 -1.962 1.403 0.015
Si6 -0.575 0.393 0.746
H7 -2.880 0.817 -0.052
H8 -1.310 0.587 3.102
N9 2.101 -1.245 -1.069
C10 -1.072 -0.238 2.431
C11 0.981 1.409 0.863
H12 -1.176 -1.351 -0.915
O13 2.289 -1.719 0.233
H14 -0.266 -0.820 2.882
H15 1.813 0.805 1.227
H16 -2.171 2.276 0.636
C17 -0.267 -1.137 -0.352
F18 0.119 0.810 -2.588
F19 -0.286 -1.200 -3.323
H20 -1.952 -0.880 2.366
H21 1.551 -0.415 -3.259
H22 -0.063 -1.978 0.310
C23 0.638 -0.449 -2.671
H24 3.233 -1.896 0.250

SMILES: C[Si](C)(C)C/C(=N\O)C(F)F